Bond lengths and angles of C#CCO[C@]1(NN)CCS[C@H]2CCCS[C@H]2C[C@@H]1C (computed, gas phase, atoms numbered as in the SMILES, hydrogens last)

| bond | length (Å) |
| --- | --- |
| C1#C2 | 1.205 |
| C2-C3 | 1.466 |
| C3-O4 | 1.419 |
| O4-C5 | 1.438 |
| C5-N6 | 1.456 |
| N6-N7 | 1.459 |
| C5-C8 | 1.538 |
| C8-C9 | 1.530 |
| C9-S10 | 1.816 |
| S10-C11 | 1.819 |
| C11-C12 | 1.530 |
| C12-C13 | 1.522 |
| C13-C14 | 1.519 |
| C14-S15 | 1.806 |
| S15-C16 | 1.819 |
| C16-C17 | 1.530 |
| C17-C18 | 1.539 |
| C18-C19 | 1.527 |
| C18-C5 | 1.558 |
| C16-C11 | 1.527 |

| angle | value (degrees) |
| --- | --- |
| C1-C2-C3 | 179.3 |
| C2-C3-O4 | 112.2 |
| C3-O4-C5 | 116.7 |
| O4-C5-N6 | 107.5 |
| O4-C5-C8 | 109.6 |
| O4-C5-C18 | 100.5 |
| N6-C5-C8 | 107.6 |
| N6-C5-C18 | 114.7 |
| C8-C5-C18 | 116.4 |
| C5-N6-N7 | 111.1 |
| C5-C8-C9 | 119.0 |
| C8-C9-S10 | 118.2 |
| C9-S10-C11 | 99.9 |
| S10-C11-C12 | 112.3 |